Computed bonds broken and formed (isolated molecules, 298.15 K, bond dissociation enthalpies in kJ/mol, from a machine-learned potential, ±2 kJ/mol)

CC(=O)CCN(C)[N+](=O)[O-] + O → CN(CCO)[N+](=O)[O-] + CC=O
Broken: C-C in CC(=O)CCN(C)[N+](=O)[O-] 359.9, O-H in O 496.4
Formed: C-O in CN(CCO)[N+](=O)[O-] 399.3, C-H in CC=O 372.9
ΔH = 856.3 - 772.2 = 84.1 kJ/mol

CC(=O)CN(C)[N+](=O)[O-] + Cl → CCl + CN(CC=O)[N+](=O)[O-]
Broken: C-C in CC(=O)CN(C)[N+](=O)[O-] 359.9, Cl-H in Cl 431.1
Formed: C-Cl in CCl 349.7, C-H in CN(CC=O)[N+](=O)[O-] 374.7
ΔH = 791.0 - 724.4 = 66.6 kJ/mol